Relaxed molecules: computed positions (pm); atoms in no particular order

atom x y z
C1 102.2 -69.2 -90.9
H2 -18.2 151.0 236.8
H3 -111.2 71.3 -229.8
H4 -248.5 -39.7 -204.2
H5 0.5 305.9 137.5
H6 107.9 -45.0 236.4
H7 83.0 -187.5 132.3
C8 52.7 -85.0 151.1
N9 81.2 -5.0 33.9
C10 56.9 130.6 38.8
C11 9.8 198.8 144.2
S12 -44.9 -149.9 -168.0
C13 -152.5 -6.5 -165.6
H14 141.2 1.0 -164.7
H15 82.3 182.9 -52.6
O16 -98.1 -244.4 -66.5
H17 172.0 -152.4 -80.4
H18 -162.7 28.8 -63.2
H19 -53.9 -85.7 174.9

Bonds of each atom but hydrogen, with their lengths:
C1: N9 141.9, S12 184.6, H14 109.1, H17 109.1
C8: H6 109.2, H7 108.5, N9 144.7, H19 109.2
N9: C1 141.9, C8 144.7, C10 137.8
C10: N9 137.8, C11 134.1, H15 108.3
C11: H2 107.9, H5 107.7, C10 134.1
S12: C1 184.6, C13 179.3, O16 148.5
C13: H3 109.0, H4 108.7, S12 179.3, H18 108.8
O16: S12 148.5

Double bonds: C10=C11, S12=O16

SMILES: C=CN(C)C[S@](C)=O

Atoms in the order of the SMILES: C11, C10, N9, C8, C1, S12, C13, O16

atom x y z
H1 188.4 -94.9 80.5
C2 106.2 -24.9 79.3
H3 -97.4 90.3 186.2
O4 104.6 47.3 195.8
C5 22.0 -14.1 -23.0
H6 117.6 -172.2 -133.1
O7 -89.2 327.8 126.7
O8 -195.4 -166.1 -115.6
H9 57.8 -41.9 -232.9
C10 -1.1 132.5 214.0
H11 -0.9 166.4 317.1
C12 -90.5 -178.2 -173.0
O13 -72.3 -263.8 -275.5
C14 35.7 -101.1 -143.6
H15 -156.8 -308.2 -289.5
H16 -59.1 57.4 -23.7
N17 12.0 259.5 131.1
O18 118.6 284.5 79.1

Bonds of each atom but hydrogen, with their lengths:
C2: H1 108.0, O4 137.1, C5 132.9
O4: C2 137.1, C10 137.0
C5: C2 132.9, C14 149.3, H16 108.1
O7: N17 122.2
O8: C12 120.2
C10: H3 108.8, O4 137.0, H11 108.5, N17 152.2
C12: O8 120.2, O13 134.8, C14 150.8
O13: C12 134.8, H15 96.5
C14: C5 149.3, H6 109.0, H9 109.4, C12 150.8
N17: O7 122.2, C10 152.2, O18 121.2
O18: N17 121.2

Double bonds: C2=C5, O8=C12, N17=O18

SMILES: O=C(O)C/C=C/OC[N+](=O)[O-]

Atoms in the order of the SMILES: O8, C12, O13, C14, C5, C2, O4, C10, N17, O18, O7

atom x y z
H1 -112.5 89.4 132.5
H2 40.9 -158.3 22.7
H3 137.5 126.8 -56.5
C4 60.7 63.7 -16.1
C5 -42.6 48.3 62.1
C6 -3.1 -68.0 -17.4
F7 -81.0 -101.9 -127.2

Bonds of each atom but hydrogen, with their lengths:
C4: H3 107.3, C5 130.5, C6 146.3
C5: H1 107.4, C4 130.5, C6 146.3
C6: H2 108.2, C4 146.3, C5 146.3, F7 138.8
F7: C6 138.8

Double bond: C4=C5

SMILES: FC1C=C1

Atoms in the order of the SMILES: F7, C6, C4, C5

atom x y z
C1 129.4 -202.9 -138.8
N2 61.4 70.3 -59.4
H3 76.5 179.5 117.6
H4 -265.9 59.6 357.9
H5 85.9 22.9 -257.8
H6 -370.7 30.0 208.5
O7 215.9 -91.1 -145.2
H8 130.4 10.8 132.0
H9 -67.9 67.2 221.4
H10 192.2 -291.0 -129.3
C11 -163.2 50.6 173.4
H12 225.3 104.0 -180.9
H13 69.3 -211.1 -229.9
H14 -267.0 9.0 -9.4
C15 -72.3 37.7 -65.5
C16 -168.5 31.9 29.5
C17 127.2 98.2 66.2
H18 229.6 128.3 45.4
H19 62.1 -196.9 -53.0
C20 -272.5 46.5 251.0
H21 -104.0 16.5 -166.9
C22 146.8 29.8 -167.1

Bonds of each atom but hydrogen, with their lengths:
C1: O7 141.5, H10 108.6, H13 109.4, H19 109.2
N2: C15 137.8, C17 144.5, C22 143.3
O7: C1 141.5, C22 141.0
C11: H9 108.0, C16 145.2, C20 134.1
C15: N2 137.8, C16 135.3, H21 108.3
C16: C11 145.2, H14 108.4, C15 135.3
C17: N2 144.5, H3 108.7, H8 109.4, H18 108.7
C20: H4 107.9, H6 108.3, C11 134.1
C22: N2 143.3, H5 109.5, O7 141.0, H12 108.9

Double bonds: C11=C20, C15=C16

SMILES: C=C/C=C\N(C)COC

Atoms in the order of the SMILES: C20, C11, C16, C15, N2, C17, C22, O7, C1

atom x y z
H1 -60.6 -248.5 -250.0
H2 -125.5 210.6 408.3
C3 139.7 -142.7 -264.2
H4 190.4 -234.4 -235.0
C5 -94.4 51.8 57.5
O6 -92.8 0.9 -69.7
C7 6.3 -91.7 -103.6
H8 -280.4 146.6 12.7
N9 346.0 -55.1 15.4
H10 70.1 70.0 351.5
C11 5.0 29.4 152.1
C12 -204.8 131.2 88.3
C13 145.1 -37.9 -150.1
C14 -215.6 187.9 214.2
C15 257.6 -44.5 -58.4
C16 -7.5 87.2 278.4
H17 92.0 -30.3 130.0
H18 17.6 -168.1 -26.5
C19 -12.9 -151.2 -243.3
C20 -116.9 166.3 310.2
H21 -301.6 249.2 237.6
H22 176.1 -110.4 -361.2
H23 -65.8 -79.6 -305.8
H24 133.2 63.3 -188.4

Bonds of each atom but hydrogen, with their lengths:
C3: H4 108.8, C13 155.0, C19 154.3, H22 108.5
C5: O6 137.0, C11 139.0, C12 139.4
O6: C5 137.0, C7 139.8
C7: O6 139.8, C13 156.0, H18 109.1, C19 153.1
N9: C15 115.6
C11: C5 139.0, C16 139.5, H17 107.8
C12: C5 139.4, H8 108.0, C14 138.5
C13: C3 155.0, C7 156.0, C15 145.3, H24 108.9
C14: C12 138.5, C20 139.4, H21 108.2
C15: N9 115.6, C13 145.3
C16: H10 108.0, C11 139.5, C20 138.7
C19: H1 108.6, C3 154.3, C7 153.1, H23 108.8
C20: H2 108.0, C14 139.4, C16 138.7

Triple bond: N9#C15
Aromatic bonds: C5:C11, C5:C12, C11:C16, C12:C14, C14:C20, C16:C20

SMILES: N#C[C@H]1CC[C@@H]1Oc1ccccc1

Atoms in the order of the SMILES: N9, C15, C13, C3, C19, C7, O6, C5, C12, C14, C20, C16, C11

atom x y z
N1 31.6 -129.8 22.0
C2 11.8 91.5 32.5
H3 -180.6 -86.9 -126.4
H4 140.2 100.1 213.0
N5 -102.0 -26.7 -147.8
H6 -22.2 188.4 1.4
N7 100.5 -89.8 125.1
C8 90.7 45.7 134.7
H9 -47.9 -72.0 -220.4
N10 -22.1 -20.5 -34.1

Bonds of each atom but hydrogen, with their lengths:
N1: N7 130.3, N10 134.1
C2: H6 107.3, C8 137.0, N10 134.6
N5: H3 101.3, H9 101.2, N10 139.1
N7: N1 130.3, C8 136.2
C8: C2 137.0, H4 107.4, N7 136.2
N10: N1 134.1, C2 134.6, N5 139.1

Aromatic bonds: N1:N7, N1:N10, C2:C8, C2:N10, N7:C8

SMILES: Nn1ccnn1

Atoms in the order of the SMILES: N5, N10, C2, C8, N7, N1

atom x y z
O1 -319.9 222.0 283.6
C2 146.2 -137.9 -122.8
C3 -43.5 -26.0 53.3
H4 246.3 -309.2 -204.8
C5 12.7 -123.8 -160.7
H6 120.7 -6.6 189.8
C7 246.5 -200.6 -215.5
H8 286.4 -104.4 35.9
C9 89.8 -39.4 91.3
H10 -242.5 -5.0 131.5
H11 -116.1 23.5 249.2
C12 183.3 -94.7 4.4
C13 -155.2 188.0 120.8
C14 -248.3 269.2 197.7
H15 347.1 -165.3 -194.0
H16 -184.0 -58.9 -105.5
C17 -81.1 249.7 29.3
C18 -80.9 -68.8 -74.1
O19 -18.4 306.6 -49.3
H20 -250.6 376.8 174.0
C21 -143.6 39.0 144.8
H22 -18.3 -156.4 -259.2
H23 223.5 -177.7 -319.4

Bonds of each atom but hydrogen, with their lengths:
O1: C14 121.4
C2: C5 139.5, C7 150.3, C12 139.4
C3: C9 139.3, C18 139.5, C21 150.4
C5: C2 139.5, C18 138.9, H22 108.3
C7: C2 150.3, H4 109.1, H15 108.8, H23 108.9
C9: C3 139.3, H6 108.3, C12 139.1
C12: C2 139.4, H8 108.2, C9 139.1
C13: C14 145.5, C17 132.9, C21 151.4
C14: O1 121.4, C13 145.5, H20 110.2
C17: C13 132.9, O19 115.5
C18: C3 139.5, C5 138.9, H16 108.2
O19: C17 115.5
C21: C3 150.4, H10 109.1, H11 109.1, C13 151.4

Double bonds: O1=C14, C13=C17, C17=O19
Aromatic bonds: C2:C5, C2:C12, C3:C9, C3:C18, C5:C18, C9:C12

SMILES: Cc1ccc(CC(=C=O)C=O)cc1

Atoms in the order of the SMILES: C7, C2, C5, C18, C3, C21, C13, C17, O19, C14, O1, C9, C12

atom x y z
O1 26.7 298.0 -18.3
H2 292.8 -430.1 33.1
C3 248.0 -319.1 211.7
N4 169.1 124.0 6.4
H5 -256.2 -78.7 -23.9
H6 -301.6 226.2 -238.2
H7 -144.6 297.6 -198.1
H8 -19.9 -8.4 -69.4
H9 241.5 187.0 -25.5
N10 -52.1 85.8 -54.8
C11 212.3 -102.5 42.7
C12 -257.9 188.9 29.6
H13 260.9 -235.3 -117.6
O14 194.6 -2.4 -51.3
H15 262.0 -403.4 277.8
H16 -212.7 -69.1 -195.6
C17 265.1 -334.1 74.3
H18 199.2 -182.5 369.5
H19 -207.5 282.9 50.6
C20 -197.7 204.0 -213.7
H21 -152.9 151.4 -297.9
C22 247.4 -226.0 -10.7
H23 -362.3 209.3 5.7
H24 -364.6 0.2 -138.8
C25 194.3 -85.3 179.2
C26 212.8 -195.1 263.0
H27 -254.3 126.2 118.6
C28 -191.6 117.7 -87.9
C29 -260.1 -16.0 -113.0
H30 167.2 11.4 218.4
C31 42.0 177.6 -26.0

Bonds of each atom but hydrogen, with their lengths:
O1: C31 121.6
C3: H15 108.0, C17 139.3, C26 138.7
N4: H9 101.1, O14 141.3, C31 141.7
N10: H8 100.6, C28 146.9, C31 134.6
C11: O14 138.5, C22 139.1, C25 138.8
C12: H19 108.7, H23 109.0, H27 108.9, C28 152.5
O14: N4 141.3, C11 138.5
C17: H2 108.1, C3 139.3, C22 138.7
C20: H6 109.0, H7 108.7, H21 108.9, C28 152.7
C22: C11 139.1, H13 108.1, C17 138.7
C25: C11 138.8, C26 139.4, H30 107.8
C26: C3 138.7, H18 108.1, C25 139.4
C28: N10 146.9, C12 152.5, C20 152.7, C29 152.3
C29: H5 109.0, H16 109.0, H24 108.9, C28 152.3
C31: O1 121.6, N4 141.7, N10 134.6

Double bond: O1=C31
Aromatic bonds: C3:C17, C3:C26, C11:C22, C11:C25, C17:C22, C25:C26

SMILES: CC(C)(C)NC(=O)NOc1ccccc1

Atoms in the order of the SMILES: C12, C28, C29, C20, N10, C31, O1, N4, O14, C11, C25, C26, C3, C17, C22